**Computed conformers (isolated molecules, atoms numbered as in the SMILES, hydrogens last, ±0.1 kcal/mol)**

**CCN1CC[C@@H]2NC[C@H](CO)[C@H]21**

conformer,shape,energy above the lowest (kcal/mol)
1,C1-C2-N3-C4 -66°; C8-C9-C10-O11 60°; C9-C10-O11-H29 180°,0.00
2,C1-C2-N3-C4 -68°; C8-C9-C10-O11 172°; C9-C10-O11-H29 -61°,0.06
3,C1-C2-N3-C4 -66°; C8-C9-C10-O11 61°; C9-C10-O11-H29 -180°,0.43
4,C1-C2-N3-C4 -161°; C8-C9-C10-O11 69°; C9-C10-O11-H29 -175°,1.18
5,C1-C2-N3-C4 72°; C8-C9-C10-O11 175°; C9-C10-O11-H29 -176°,1.59

**CCN1CCCC[C@@]1(Cl)C(F)(F)F**

conformer,shape,energy above the lowest (kcal/mol)
1,C1-C2-N3-C4 -111°; C7-C8-C10-F11 -171°; C2 on N3 equatorial; Cl9 on C8 axial; C10 on C8 equatorial,0.00
2,C1-C2-N3-C4 69°; C7-C8-C10-F11 -45°; C2 on N3 equatorial; Cl9 on C8 axial; C10 on C8 equatorial,0.03
3,C1-C2-N3-C4 78°; C7-C8-C10-F11 -172°; C2 on N3 equatorial; Cl9 on C8 equatorial; C10 on C8 axial,3.96
4,C1-C2-N3-C4 -48°; C7-C8-C10-F11 -47°; C2 on N3 equatorial; Cl9 on C8 equatorial; C10 on C8 axial,5.66
5,C1-C2-N3-C4 67°; C7-C8-C10-F11 71°,5.83

**CCN1CCCCCC1**

conformer,shape,energy above the lowest (kcal/mol)
1,C1-C2-N3-C4 -72°,0.00
2,C1-C2-N3-C4 -73°,0.67
3,C1-C2-N3-C4 -62°,1.47
4,C1-C2-N3-C4 -64°,2.40
5,C1-C2-N3-C4 -165°,2.87

**CCN1CCCCN[C@@H]1[N+](=O)[O-]**

conformer,shape,energy above the lowest (kcal/mol)
1,C1-C2-N3-C4 78°; N8-C9-N10-O11 -112°,0.00
2,C1-C2-N3-C4 -65°; N8-C9-N10-O11 -110°,0.58
3,C1-C2-N3-C4 -72°; N8-C9-N10-O11 68°,1.18
4,C1-C2-N3-C4 164°; N8-C9-N10-O11 71°,1.50
5,C1-C2-N3-C4 -150°; N8-C9-N10-O11 -154°,2.86

**CCN1CCCN1**

conformer,shape,energy above the lowest (kcal/mol)
1,C1-C2-N3-C4 175°,0.00
2,C1-C2-N3-C4 -179°,1.51
3,C1-C2-N3-C4 62°,2.16
4,C1-C2-N3-C4 55°,4.02

**CCN1CCN(C)[C@@H]1P(C)C**

conformer,shape,energy above the lowest (kcal/mol)
1,C1-C2-N3-C4 68°; N6-C8-P9-C10 -46°,0.00
2,C1-C2-N3-C4 67°; N6-C8-P9-C10 177°,0.74
3,C1-C2-N3-C4 171°; N6-C8-P9-C10 -74°,1.00
4,C1-C2-N3-C4 -58°; N6-C8-P9-C10 -45°,1.92
5,C1-C2-N3-C4 -59°; N6-C8-P9-C10 168°,2.84